Electron affinities of radicals, computed (gas phase, 298.15 K, from a machine-learned potential, ±2 kJ/mol)

| radical | anion | electron affinity (kJ/mol) |
| --- | --- | --- |
| COc1cc([S])cc(C=O)c1 | COc1cc([S-])cc(C=O)c1 | 265.5 |